## Computed conformers (gas phase, atoms numbered as in the SMILES, hydrogens last, ±0.1 kcal/mol)

### CC(=O)C(C)(C)CN

conformer: shape | energy above the lowest (kcal/mol)
1: C1-C2-C4-C5 41°; C2-C4-C7-N8 -61°; C4-C7-N8-H20 -163° | 0.00
2: C1-C2-C4-C5 36°; C2-C4-C7-N8 -62°; C4-C7-N8-H20 -65° | 1.15
3: C1-C2-C4-C5 -74°; C2-C4-C7-N8 177°; C4-C7-N8-H20 160° | 2.09
4: C1-C2-C4-C5 -35°; C2-C4-C7-N8 66°; C4-C7-N8-H20 -57° | 2.21
5: C1-C2-C4-C5 -161°; C2-C4-C7-N8 179°; C4-C7-N8-H20 -60° | 2.32

### C[Si](C)(C/C=N\O)c1nnn(C(N)=O)n1

1: C1-Si2-C4-C5 -180°; Si2-C4-C5-N6 -90°; C5-N6-O7-H25 -178°; C1-Si2-C8-N9 -64°; N10-N11-C12-N13 1° | 0.00
2: C1-Si2-C4-C5 54°; Si2-C4-C5-N6 -90°; C5-N6-O7-H25 -178°; C1-Si2-C8-N9 -127°; N10-N11-C12-N13 1° | 0.21
3: C1-Si2-C4-C5 56°; Si2-C4-C5-N6 -90°; C5-N6-O7-H25 -178°; C1-Si2-C8-N9 -137°; N10-N11-C12-N13 180° | 0.55

### C[Si](C)(C)[C@]1(C(F)F)CNC[C@H]1/N=C/c1nnc(S(C)(=O)=O)[nH]1

1: C1-Si2-C5-C6 -174°; Si2-C5-C6-F7 62°; C11-C12-N13-C14 -125°; N13-C14-C15-N16 -179°; N17-C18-S19-C20 -45° | 0.00
2: C1-Si2-C5-C6 168°; Si2-C5-C6-F7 -69°; C11-C12-N13-C14 -118°; N13-C14-C15-N16 -177°; N17-C18-S19-C20 44° | 0.21
3: C1-Si2-C5-C6 48°; Si2-C5-C6-F7 -70°; C11-C12-N13-C14 -118°; N13-C14-C15-N16 -177°; N17-C18-S19-C20 -44° | 0.38
4: C1-Si2-C5-C6 61°; Si2-C5-C6-F7 -176°; C11-C12-N13-C14 -115°; N13-C14-C15-N16 178°; N17-C18-S19-C20 43° | 0.79
5: C1-Si2-C5-C6 176°; Si2-C5-C6-F7 -173°; C11-C12-N13-C14 -128°; N13-C14-C15-N16 -174°; N17-C18-S19-C20 43° | 1.51

### C#Cc1cc2nc(C)nnc2cc1C(=O)O

1: C12-C13-C14-O15 -167°; C13-C14-O16-H23 -179° | 0.00
2: C12-C13-C14-O15 -20°; C13-C14-O16-H23 -179° | 0.73
3: C12-C13-C14-O15 0°; C13-C14-O16-H23 1° | 2.05
4: C12-C13-C14-O15 -133°; C13-C14-O16-H23 8° | 5.21

### CC(C)/C(O)=C/C(=O)CC1CC1

1: C1-C2-C4-O5 -61°; C2-C4-O5-H20 -180°; C4-C6-C7-O8 1°; C6-C7-C9-C10 -171°; C7-C9-C10-C11 88°; hydrogen bond O5-H···O8 1.64 Å | 0.00
2: C1-C2-C4-O5 -62°; C2-C4-O5-H20 180°; C4-C6-C7-O8 0°; C6-C7-C9-C10 -76°; C7-C9-C10-C11 90°; hydrogen bond O5-H···O8 1.63 Å | 0.12
3: C1-C2-C4-O5 -168°; C2-C4-O5-H20 -179°; C4-C6-C7-O8 1°; C6-C7-C9-C10 173°; C7-C9-C10-C11 -156°; hydrogen bond O5-H···O8 1.64 Å | 0.30
4: C1-C2-C4-O5 171°; C2-C4-O5-H20 179°; C4-C6-C7-O8 0°; C6-C7-C9-C10 -22°; C7-C9-C10-C11 89°; hydrogen bond O5-H···O8 1.62 Å | 0.37
5: C1-C2-C4-O5 -170°; C2-C4-O5-H20 -179°; C4-C6-C7-O8 1°; C6-C7-C9-C10 -57°; C7-C9-C10-C11 163°; hydrogen bond O5-H···O8 1.64 Å | 0.40

### CC(C)/C(O)=C\C(=O)CC1CC1

1: C1-C2-C4-O5 43°; C2-C4-O5-H20 177°; C4-C6-C7-O8 -8°; C6-C7-C9-C10 175°; C7-C9-C10-C11 -158° | 0.00
2: C1-C2-C4-O5 -71°; C2-C4-O5-H20 178°; C4-C6-C7-O8 -10°; C6-C7-C9-C10 82°; C7-C9-C10-C11 -90° | 0.38
3: C1-C2-C4-O5 86°; C2-C4-O5-H20 -176°; C4-C6-C7-O8 9°; C6-C7-C9-C10 -119°; C7-C9-C10-C11 157° | 0.57
4: C1-C2-C4-O5 -89°; C2-C4-O5-H20 -6°; C4-C6-C7-O8 -8°; C6-C7-C9-C10 -171°; C7-C9-C10-C11 159° | 0.65
5: C1-C2-C4-O5 -90°; C2-C4-O5-H20 -7°; C4-C6-C7-O8 -7°; C6-C7-C9-C10 -70°; C7-C9-C10-C11 163° | 1.03